# Tautomeric equilibria, calculated (isolated molecules, 298.15 K, from a machine-learned potential, ±0.4 kcal/mol)

tautomer A             tautomer B             ΔH (A to B) (kcal/mol)  ΔG (A to B) (kcal/mol)  B at equilibrium (%)
O=C(CO)OO[N+](=O)[O-]  O=CC(O)OO[N+](=O)[O-]  12.4                    12.8                    <1
CSC(CCC#N)N=O          CSC(CCC#N)=NO          -17.9                   -17.8                   >99
C#Cc1ncc(O)cn1         C#CC1=NCC(=O)C=N1      21.2                    20.6                    <1
Cc1nccnc1Br            C=C1NC=CN=C1Br         21.3                    21.2                    <1
N=CC[N+](=O)[O-]       NC=C[N+](=O)[O-]       -8.1                    -7.3                    >99
N=CC[N+](=O)[O-]       N=CC=[N+]([O-])O       3.3                     5.0                     <1
N=CC[N+](=O)[O-]       NC=C=[N+]([O-])O       37.3                    36.9                    <1
CC(=O)c1cscc1C         C=C(O)c1cscc1C         13.7                    14.0                    <1
C=CCC(=O)NCC#N         C=CCC(O)=NCC#N         12.6                    13.3                    <1
C=CCC(=O)NCC#N         C=CC=C(O)NCC#N         19.2                    19.5                    <1
C=CCC(=O)OCC#N         C=CC=C(O)OCC#N         20.7                    20.8                    <1